Geometry, computed (isolated molecules, Å, at the energy minimum)

18
C6H7ClF2O2
H 0.83 0.06 -2.41
C 2.96 -0.35 -2.12
H 2.97 -1.28 -2.67
C -2.65 -0.47 1.59
C -0.23 0.35 -0.07
H -1.69 1.06 2.70
H 1.87 -0.05 0.46
F -2.21 -1.43 2.44
C 1.19 0.06 -0.37
C -1.76 0.74 1.66
O -0.43 0.42 1.27
H 3.30 0.44 -2.78
C 1.58 -0.06 -1.63
Cl 4.17 -0.50 -0.82
H -2.73 -0.90 0.59
F -3.89 -0.10 2.00
O -1.11 0.51 -0.88
H -2.17 1.52 1.04
SMILES: O=C(/C=C/CCl)OCC(F)F

22
C8H11ClO2
C -1.26 1.17 1.04
O 0.01 1.17 0.34
C 1.46 0.45 -1.31
H 0.97 -0.89 -2.82
C 3.05 -0.30 -3.12
Cl 4.33 0.69 -2.37
C 0.10 0.37 -0.73
O -0.80 -0.32 -1.15
H -2.05 0.92 0.33
H -3.43 -0.08 2.09
H -1.01 -1.96 2.53
C -1.55 -1.23 1.94
C 1.75 -0.27 -2.40
C -1.24 0.22 2.18
H -0.51 0.44 2.95
H 2.93 0.06 -4.14
C -2.55 -0.36 2.64
H 2.18 1.09 -0.83
H -2.69 -0.50 3.70
H -1.38 2.20 1.38
H -1.75 -1.52 0.92
H 3.43 -1.32 -3.16
SMILES: O=C(/C=C/CCl)OCC1CC1

22
C7H11ClO3
H 1.14 -1.78 2.37
H -2.27 0.65 -4.21
O 1.09 -0.84 -0.13
H -0.03 -0.04 3.66
H -2.23 -1.01 -3.58
H 2.34 0.54 0.78
C 0.34 0.16 -0.62
Cl -4.07 0.22 -2.78
C -1.45 0.47 -2.24
C 2.04 -0.50 0.91
H 2.88 -1.15 0.73
H 2.26 -0.58 3.01
C -2.38 0.04 -3.32
O 0.65 1.54 2.60
C 0.29 0.17 2.64
O 0.40 1.31 -0.24
H -1.51 1.50 -1.91
C -0.56 -0.34 -1.68
C 1.46 -0.74 2.29
H -0.47 -1.38 -1.95
H 0.63 1.80 1.67
H -0.56 -0.03 1.99
SMILES: O=C(/C=C/CCl)OCCCO

22
C7H11ClO3
O 0.00 1.59 2.22
H 0.13 -0.03 3.41
C -1.58 -0.26 2.14
C 2.35 0.37 -2.25
C -0.15 0.20 2.38
H 2.33 1.06 -3.09
C 0.23 -0.97 -1.88
H 0.05 1.76 1.27
H -2.02 1.12 0.53
O -1.39 -0.69 -0.26
H -0.35 -1.85 -2.13
O 0.02 1.04 -0.60
H -3.13 -0.26 0.65
H -1.65 -1.34 2.31
H 2.14 0.91 -1.33
Cl 4.02 -0.27 -2.15
H 0.55 -0.35 1.73
H 1.74 -1.49 -3.21
C 1.41 -0.76 -2.48
C -2.10 0.06 0.75
C -0.36 -0.08 -0.86
H -2.23 0.24 2.85
SMILES: O=C(/C=C\CCl)OCCCO

18
C6H8ClFO2
Cl 2.55 -3.79 1.46
H -0.35 2.66 0.91
C -1.38 2.70 -0.95
H 0.49 -3.77 0.32
H 1.88 -3.70 -0.78
H -0.73 -1.67 0.51
C 0.17 0.31 0.22
F -2.58 2.26 -1.47
H -0.58 2.35 -1.59
H -1.40 3.79 -0.94
O 1.10 1.02 -0.05
C 0.20 -1.16 0.28
H -2.11 2.40 1.04
C -1.22 2.19 0.46
C 1.45 -3.30 0.13
H 2.24 -1.25 -0.13
O -1.07 0.77 0.49
C 1.34 -1.82 0.08
SMILES: O=C(/C=C/CCl)OCCF

15
C5H6ClFO2
C -1.30 0.46 -1.35
H -0.06 -1.19 -1.69
O 1.44 -1.24 0.21
H -1.15 1.85 0.29
O 0.11 0.25 1.26
H -2.80 1.41 -0.16
F 1.61 -2.28 2.21
C -0.35 -0.41 -1.00
H 3.17 -1.72 1.09
C 0.38 -0.39 0.28
H 2.24 -0.40 1.92
C 2.20 -1.35 1.39
H -1.76 0.35 -2.32
Cl -1.94 3.05 -1.58
C -1.80 1.61 -0.54
SMILES: O=C(/C=C\CCl)OCF